# Reaction enthalpies from bond strengths (calculated, isolated molecules, 298.15 K, bond dissociation enthalpies in kJ/mol, machine-learned potential, ±2 kJ/mol)

ClC1CCNCC1 + C → CC1(Cl)CCNCC1 + [H][H]; broken C-H in ClC1CCNCC1 403.8, C-H in C 438.0; formed C-C in CC1(Cl)CCNCC1 370.4, H-H in [H][H] 435.4; ΔH 841.8 - 805.8 = 36.0 kJ/mol

NC(=O)c1csc(N)n1 + ClCl → NCl + NC(=O)c1csc(Cl)n1; broken N-C in NC(=O)c1csc(N)n1 445.4, Cl-Cl in ClCl 242.0; formed N-Cl in NCl 256.4, C-Cl in NC(=O)c1csc(Cl)n1 391.3; ΔH 687.4 - 647.7 = 39.7 kJ/mol

COC(=O)C(N)C1CC1 + O → NC(O)C1CC1 + COC=O; broken C-C in COC(=O)C(N)C1CC1 357.7, O-H in O 496.4; formed C-O in NC(O)C1CC1 390.5, C-H in COC=O 415.9; ΔH 854.1 - 806.4 = 47.7 kJ/mol

N#CCOCC=O + OO → N#CO + O=CCOCO; broken C-C in N#CCOCC=O 475.8, O-O in OO 209.5; formed C-O in N#CO 491.9, C-O in O=CCOCO 413.2; ΔH 685.3 - 905.1 = -219.8 kJ/mol